Conformers of COCC[SiH2]c1ccc(C)cc1 (computed, isolated molecules, atoms numbered as in the SMILES, hydrogens last, ±0.4 kJ/mol):

| conformer | shape | energy above the lowest (kJ/mol) |
| --- | --- | --- |
| 1 | C1-O2-C3-C4 175°; O2-C3-C4-Si5 -52°; C3-C4-Si5-C6 -43°; C4-Si5-C6-C7 -87° | 0.00 |
| 2 | C1-O2-C3-C4 176°; O2-C3-C4-Si5 -51°; C3-C4-Si5-C6 -44°; C4-Si5-C6-C7 -92° | 0.02 |
| 3 | C1-O2-C3-C4 -175°; O2-C3-C4-Si5 52°; C3-C4-Si5-C6 43°; C4-Si5-C6-C7 -91° | 0.06 |
| 4 | C1-O2-C3-C4 179°; O2-C3-C4-Si5 179°; C3-C4-Si5-C6 58°; C4-Si5-C6-C7 -112° | 4.65 |
| 5 | C1-O2-C3-C4 179°; O2-C3-C4-Si5 179°; C3-C4-Si5-C6 179°; C4-Si5-C6-C7 83° | 6.60 |